Relaxed molecules, calculated positions (Å). Atoms in no particular order

H1: at (2.201, -0.773, 4.880)
H2: at (1.911, 2.379, 3.179)
C3: at (-0.476, 0.795, -0.499)
H4: at (0.022, -1.532, 0.837)
H5: at (-2.103, -1.399, -5.278)
H6: at (-0.707, 1.852, -0.639)
C7: at (1.681, 0.245, 3.204)
C8: at (-1.656, -0.117, -0.788)
H9: at (-2.472, 0.009, -4.237)
H10: at (0.663, 2.687, 1.083)
C11: at (1.142, -0.849, 2.524)
H12: at (-0.769, -0.398, -4.644)
H13: at (1.274, -1.845, 2.927)
H14: at (-2.591, -0.302, -0.280)
C15: at (0.186, 0.167, -1.785)
C16: at (0.796, 1.688, 1.481)
C17: at (0.440, -0.669, 1.342)
C18: at (-1.103, -0.622, -1.898)
N19: at (2.435, 0.060, 4.366)
C20: at (0.256, 0.602, 0.796)
C21: at (1.500, 1.519, 2.666)
H22: at (0.395, 0.868, -2.593)
H23: at (1.074, -0.423, -1.565)
S24: at (-1.699, -1.862, -2.997)
H25: at (2.462, 0.864, 4.971)
C26: at (-1.764, -0.791, -4.444)
O27: at (-3.096, -2.151, -2.603)

Bonds of each atom but hydrogen, with their lengths:
C3: H6 1.091, C8 1.519, C15 1.577, C20 1.500
C7: C11 1.396, N19 1.397, C21 1.395
C8: C3 1.519, H14 1.080, C18 1.339
C11: C7 1.396, H13 1.083, C17 1.386
C15: C3 1.577, C18 1.516, H22 1.090, H23 1.089
C16: H10 1.084, C20 1.393, C21 1.389
C17: H4 1.084, C11 1.386, C20 1.395
C18: C8 1.339, C15 1.516, S24 1.761
N19: H1 1.006, C7 1.397, H25 1.007
C20: C3 1.500, C16 1.393, C17 1.395
C21: H2 1.082, C7 1.395, C16 1.389
S24: C18 1.761, C26 1.801, O27 1.480
C26: H5 1.086, H9 1.088, H12 1.088, S24 1.801
O27: S24 1.480

Double bonds: C8=C18, S24=O27
Aromatic bonds: C7:C11, C7:C21, C11:C17, C16:C20, C16:C21, C17:C20

SMILES: C[S@](=O)C1=C[C@@H](c2ccc(N)cc2)C1

Atoms in the order of the SMILES: C26, S24, O27, C18, C8, C3, C20, C17, C11, C7, N19, C21, C16, C15

H1: at (-1.790, 1.347, 1.432)
F2: at (1.125, -2.339, 3.196)
O3: at (0.468, -1.290, 1.429)
C4: at (-1.586, 1.981, -1.157)
C5: at (-0.448, 0.017, -0.473)
C6: at (-0.829, 1.765, 1.095)
H7: at (0.700, 0.216, -2.307)
H8: at (1.596, -0.007, 0.248)
H9: at (-0.044, 1.368, 1.735)
F10: at (2.403, -0.794, 2.410)
H11: at (-2.580, 1.569, -0.921)
H12: at (-0.709, -0.847, -2.546)
F13: at (2.223, -2.660, 1.368)
H14: at (-1.357, 1.756, -2.198)
H15: at (0.247, -2.496, -0.920)
H16: at (-1.629, 3.063, -1.042)
H17: at (1.829, -1.864, -1.431)
C18: at (0.839, -1.597, -1.073)
C19: at (1.534, -1.760, 2.081)
N20: at (-0.549, 1.443, -0.296)
H21: at (-1.367, -0.513, -0.171)
H22: at (-0.861, 2.846, 1.216)
C23: at (0.042, -0.512, -1.837)
C24: at (0.749, -0.688, 0.158)

Bonds of each atom but hydrogen, with their lengths:
F2: C19 1.321
O3: C19 1.335, C24 1.434
C4: H11 1.102, H14 1.089, H16 1.089, N20 1.451
C5: N20 1.440, H21 1.103, C23 1.543, C24 1.526
C6: H1 1.101, H9 1.088, N20 1.455, H22 1.088
F10: C19 1.340
F13: C19 1.339
C18: H15 1.087, H17 1.086, C23 1.548, C24 1.533
C19: F2 1.321, O3 1.335, F10 1.340, F13 1.339
N20: C4 1.451, C5 1.440, C6 1.455
C23: C5 1.543, H7 1.088, H12 1.086, C18 1.548
C24: O3 1.434, C5 1.526, H8 1.091, C18 1.533

SMILES: CN(C)[C@H]1CC[C@@H]1OC(F)(F)F

Atoms in the order of the SMILES: C6, N20, C4, C5, C23, C18, C24, O3, C19, F2, F13, F10

H1: at (-1.745, 1.501, -0.281)
O2: at (-3.842, -2.490, 0.773)
H3: at (1.537, 0.664, 3.245)
C4: at (-0.805, 1.377, 0.253)
H5: at (-0.551, 2.338, 0.703)
C6: at (2.160, 1.547, -2.125)
O7: at (-0.142, 0.131, 2.281)
F8: at (4.384, 0.623, -3.477)
H9: at (2.848, 2.286, -2.511)
H10: at (-1.523, -2.192, 2.128)
F11: at (3.747, -1.430, -3.319)
F12: at (2.842, -0.131, -4.773)
C13: at (1.395, -0.737, -2.020)
H14: at (1.525, 1.142, 1.537)
H15: at (-4.414, -1.252, 2.330)
C16: at (-1.065, 0.340, 1.308)
H17: at (1.489, -1.769, -2.325)
C18: at (-3.662, -2.009, 2.090)
C19: at (2.273, 0.218, -2.518)
C20: at (0.925, 1.061, 2.442)
H21: at (-3.800, -2.855, 2.760)
C22: at (0.405, -0.363, -1.120)
H23: at (-2.157, -1.009, 3.273)
H24: at (0.548, 2.042, 2.730)
C25: at (1.169, 1.912, -1.223)
H26: at (-3.567, -1.769, 0.199)
H27: at (1.087, 2.945, -0.910)
C28: at (-2.279, -1.414, 2.264)
N29: at (-2.106, -0.381, 1.250)
H30: at (-0.277, -1.106, -0.730)
C31: at (0.283, 0.965, -0.712)
C32: at (3.316, -0.181, -3.520)

Bonds of each atom but hydrogen, with their lengths:
O2: C18 1.414, H26 0.962
C4: H1 1.088, H5 1.091, C16 1.502, C31 1.512
C6: H9 1.081, C19 1.390, C25 1.389
O7: C16 1.357, C20 1.425
F8: C32 1.337
F11: C32 1.336
F12: C32 1.341
C13: H17 1.080, C19 1.390, C22 1.389
C16: C4 1.502, O7 1.357, N29 1.268
C18: O2 1.414, H15 1.094, H21 1.088, C28 1.516
C19: C6 1.390, C13 1.390, C32 1.500
C20: H3 1.085, O7 1.425, H14 1.089, H24 1.090
C22: C13 1.389, H30 1.081, C31 1.395
C25: C6 1.389, H27 1.082, C31 1.394
C28: H10 1.093, C18 1.516, H23 1.094, N29 1.458
N29: C16 1.268, C28 1.458
C31: C4 1.512, C22 1.395, C25 1.394
C32: F8 1.337, F11 1.336, F12 1.341, C19 1.500

Double bond: C16=N29
Aromatic bonds: C6:C19, C6:C25, C13:C19, C13:C22, C22:C31, C25:C31

SMILES: CO/C(Cc1ccc(C(F)(F)F)cc1)=N\CCO

Atoms in the order of the SMILES: C20, O7, C16, C4, C31, C25, C6, C19, C32, F8, F11, F12, C13, C22, N29, C28, C18, O2

H1: at (-0.701, -0.987, 3.474)
H2: at (-3.477, -1.668, -0.918)
H3: at (-0.670, 1.150, 1.455)
H4: at (-1.533, -2.322, 0.288)
N5: at (-1.177, -1.265, 2.626)
C6: at (0.182, 0.469, 1.435)
C7: at (2.382, 0.360, 0.212)
H8: at (-0.516, 1.713, -0.875)
H9: at (0.905, 2.132, -2.883)
H10: at (2.810, -0.130, 1.076)
H11: at (-3.867, 0.065, -0.968)
C12: at (2.619, 1.218, -1.998)
C13: at (-3.058, -0.660, -0.973)
H14: at (0.753, 0.631, 2.353)
H15: at (4.216, 0.278, -0.935)
C16: at (1.301, 1.636, -2.009)
C17: at (-0.352, -0.973, 1.459)
H18: at (0.500, -1.658, 1.469)
C19: at (-1.156, -1.297, 0.217)
O20: at (-2.239, -0.388, 0.139)
C21: at (0.521, 1.402, -0.883)
H22: at (-2.028, -0.717, 2.571)
H23: at (-0.532, -1.211, -0.679)
F24: at (3.381, 1.440, -3.083)
H25: at (-2.494, -0.565, -1.907)
C26: at (1.047, 0.764, 0.242)
C27: at (3.180, 0.583, -0.906)

Bonds of each atom but hydrogen, with their lengths:
N5: H1 1.011, C17 1.459, H22 1.014
C6: H3 1.091, H14 1.093, C17 1.538, C26 1.503
C7: H10 1.082, C26 1.395, C27 1.392
C12: C16 1.383, F24 1.344, C27 1.382
C13: H2 1.093, H11 1.086, O20 1.408, H25 1.095
C16: H9 1.080, C12 1.383, C21 1.390
C17: N5 1.459, C6 1.538, H18 1.093, C19 1.515
C19: H4 1.094, C17 1.515, O20 1.416, H23 1.095
O20: C13 1.408, C19 1.416
C21: H8 1.083, C16 1.390, C26 1.396
F24: C12 1.344
C26: C6 1.503, C7 1.395, C21 1.396
C27: C7 1.392, C12 1.382, H15 1.080

Aromatic bonds: C7:C26, C7:C27, C12:C16, C12:C27, C16:C21, C21:C26

SMILES: COC[C@H](N)Cc1ccc(F)cc1

Atoms in the order of the SMILES: C13, O20, C19, C17, N5, C6, C26, C7, C27, C12, F24, C16, C21